Conformers of C=C[C@H](C)O/C=C\CC#N (calculated, gas phase, atoms numbered as in the SMILES, hydrogens last, from a machine-learned potential, ±0.1 kcal/mol):

conformer,shape,energy above the lowest (kcal/mol)
1,C1-C2-C3-C4 -118°; C2-C3-O5-C6 -68°; C3-O5-C6-C7 -173°; C6-C7-C8-C9 125°,0.00
2,C1-C2-C3-C4 -119°; C2-C3-O5-C6 -67°; C3-O5-C6-C7 179°; C6-C7-C8-C9 -129°,0.01
3,C1-C2-C3-C4 122°; C2-C3-O5-C6 -162°; C3-O5-C6-C7 -158°; C6-C7-C8-C9 127°,0.88
4,C1-C2-C3-C4 -114°; C2-C3-O5-C6 -164°; C3-O5-C6-C7 -161°; C6-C7-C8-C9 128°,1.03